# Computed bond strengths (isolated molecules, 298.15 K, some bonds left out, machine-learned potential, ±0.5 kcal/mol)

## NCc1nc(CO)co1

bond: radicals formed, bond dissociation enthalpy (kcal/mol)
C-N: amino radical ([NH2]) + [CH2]c1nc(CO)co1, 73.5
C-H: N[CH]c1nc(CO)co1 + hydrogen atom ([H]), 79.1
C-O: [CH2]c1coc(CN)n1 + hydroxyl radical ([OH]), 82.3
C-H: NCc1nc([CH]O)co1 + hydrogen atom ([H]), 82.9
N-H: [NH]Cc1nc(CO)co1 + hydrogen atom ([H]), 101.1
C-C: [CH2]N + OCc1co[c]n1, 105.2
O-H: NCc1nc(C[O])co1 + hydrogen atom ([H]), 105.9
C-C: NCc1n[c]co1 + [CH2]O, 107.2
C-H: NCc1nc(CO)[c]o1 + hydrogen atom ([H]), 121.4

## c1cnc2c(c1)SCO2

C-H: [CH]1Oc2ncccc2S1 + hydrogen atom ([H]), 89.6
C-H: [c]1ccc2c(n1)OCS2 + hydrogen atom ([H]), 109.2
C-H: [c]1ccnc2c1SCO2 + hydrogen atom ([H]), 113.2
C-H: [c]1cnc2c(c1)SCO2 + hydrogen atom ([H]), 114.4

## CC(=O)NC(C)(C)CO

C-C: C[C](CO)NC(C)=O + methyl radical ([CH3]), 84.2
C-C: C[C](C)NC(C)=O + [CH2]O, 84.5
C-C: methyl radical ([CH3]) + CC(C)(CO)N[C]=O, 89.0
C-H: CC(=O)NC(C)(C)[CH]O + hydrogen atom ([H]), 93.6
C-N: acetyl radical (C[C]=O) + CC(C)([NH])CO, 96.4
C-N: CC([NH])=O + C[C](C)CO, 97.3
C-H: [CH2]C(=O)NC(C)(C)CO + hydrogen atom ([H]), 98.6
C-O: [CH2]C(C)(C)NC(C)=O + hydroxyl radical ([OH]), 98.7
C-H: [CH2]C(C)(CO)NC(C)=O + hydrogen atom ([H]), 103.3
O-H: CC(=O)NC(C)(C)C[O] + hydrogen atom ([H]), 106.5

## Fc1cncs1

C-H: Fc1cn[c]s1 + hydrogen atom ([H]), 110.6
C-H: Fc1[c]ncs1 + hydrogen atom ([H]), 116.1
C-F: fluorine atom ([F]) + [c]1cncs1, 123.1

## CN(CCCl)N=O

N-N: C[N]CCCl + [N]=O, 45.4
C-N: C[N]N=O + [CH2]CCl, 68.7
C-N: methyl radical ([CH3]) + O=N[N]CCCl, 69.3
C-C: [CH2]N(C)N=O + [CH2]Cl, 77.7
C-Cl: [CH2]CN(C)N=O + chlorine atom ([Cl]), 84.8
C-H: CN([CH]CCl)N=O + hydrogen atom ([H]), 89.3
C-H: [CH2]N(CCCl)N=O + hydrogen atom ([H]), 90.8
C-H: CN(C[CH]Cl)N=O + hydrogen atom ([H]), 98.7

## CN(C)CC(O)=CC#N

C-N: C[N]C + [CH2]C(O)=CC#N, 69.1
C-N: methyl radical ([CH3]) + C[N]CC(O)=CC#N, 79.3
C-H: CN(C)[CH]C(O)=CC#N + hydrogen atom ([H]), 85.1
O-H: CN(C)CC([O])=CC#N + hydrogen atom ([H]), 89.0
C-H: [CH2]N(C)CC(O)=CC#N + hydrogen atom ([H]), 95.5
C-C: [CH2]N(C)C + N#CC=[C]O, 100.9
C-H: CN(C)CC(O)=[C]C#N + hydrogen atom ([H]), 110.6
C-O: CN(C)C[C]=CC#N + hydroxyl radical ([OH]), 117.3
C-C: [CH]=C(O)CN(C)C + [C]#N, 139.4